Geometry and vibrations, calculated (gas phase, Å, at the energy minimum):

CN1CCC[C@@](C(N)=O)(C(=O)OCCl)[C@]1(/C=N\O)C(=O)NC(=O)O, C12H17ClN4O7:

41
C12H17ClN4O7
C 1.408 0.213 -2.672
N 0.197 0.265 -1.842
C -0.845 -0.438 -2.599
C -2.177 -0.485 -1.887
C -1.993 -1.142 -0.533
C -0.987 -0.324 0.298
C -1.582 1.084 0.531
N -2.875 1.108 0.977
O -0.990 2.104 0.263
C -0.799 -1.061 1.633
O -0.613 -2.242 1.721
O -0.976 -0.252 2.701
C -0.841 -0.874 3.963
Cl 0.847 -0.978 4.470
C 0.397 -0.237 -0.469
C 1.031 -1.630 -0.492
N 2.259 -1.970 -0.559
O 3.141 -0.890 -0.535
C 1.283 0.698 0.378
O 1.562 0.342 1.515
N 1.706 1.856 -0.179
C 2.471 2.854 0.459
O 2.692 3.892 -0.096
O 2.921 2.537 1.662
H 2.256 0.668 -2.176
H 1.683 -0.815 -2.936
H 1.198 0.760 -3.590
H -0.941 0.088 -3.549
H -0.524 -1.465 -2.834
H -2.581 0.521 -1.772
H -2.882 -1.057 -2.490
H -2.939 -1.216 0.002
H -1.623 -2.160 -0.646
H -3.235 0.331 1.500
H -3.186 2.018 1.276
H -1.362 -0.237 4.666
H -1.238 -1.882 3.935
H 0.374 -2.486 -0.510
H 3.997 -1.323 -0.498
H 1.219 2.161 -1.007
H 2.548 1.664 1.918

Harmonic vibrations (cm^-1): 25, 34, 46, 53, 59, 76, 94, 117, 121, 139, 157, 170, 173, 185, 219, 232, 237, 249, 257, 276, 292, 306, 330, 344, 360, 373, 384, 389, 407, 432, 444, 465, 474, 510, 520, 543, 547, 612, 626, 633, 683, 703, 717, 730, 739, 779, 784, 795, 834, 846, 853, 873, 903, 912, 942, 951, 960, 968, 996, 1028, 1038, 1056, 1091, 1096, 1112, 1116, 1130, 1153, 1168, 1184, 1225, 1237, 1246, 1255, 1273, 1301, 1302, 1323, 1358, 1362, 1373, 1383, 1386, 1397, 1422, 1472, 1483, 1496, 1499, 1502, 1507, 1518, 1526, 1533, 1639, 1689, 1729, 1779, 1803, 1859, 2938, 2996, 3055, 3072, 3085, 3099, 3103, 3117, 3120, 3190, 3201, 3221, 3386, 3583, 3602, 3708, 3839
Zero-point energy: 832.8 kJ/mol
Entropy at 298.15 K (vibrations below 60 cm^-1 counted as 60): 667.0 J/(mol K)
Rotational constants (GHz): 0.265, 0.232, 0.186

CSc1cccc(C(=O)N(C)c2ccccc2)n1, C14H14N2OS:

32
C14H14N2OS
C -0.135 -0.418 3.010
S -0.474 1.335 3.212
C -0.903 1.773 1.567
C -1.122 3.129 1.286
C -1.481 3.483 -0.000
C -1.602 2.489 -0.970
C -1.334 1.182 -0.595
C -1.504 0.101 -1.627
O -2.412 0.197 -2.439
N -0.660 -0.975 -1.597
C -0.976 -2.103 -2.467
C 0.553 -1.038 -0.865
C 0.868 -2.199 -0.163
C 2.074 -2.293 0.523
C 2.968 -1.228 0.522
C 2.657 -0.074 -0.191
C 1.465 0.016 -0.898
N -1.001 0.818 0.650
H -1.021 -0.940 2.664
H 0.152 -0.776 3.996
H 0.678 -0.568 2.305
H -1.011 3.869 2.066
H -1.665 4.518 -0.249
H -1.904 2.702 -1.983
H -1.471 -2.901 -1.914
H -0.056 -2.486 -2.902
H -1.643 -1.752 -3.248
H 0.166 -3.020 -0.142
H 2.308 -3.197 1.067
H 3.900 -1.299 1.062
H 3.351 0.754 -0.211
H 1.235 0.903 -1.471

Harmonic vibrations (cm^-1): 20, 33, 55, 68, 73, 74, 117, 120, 164, 176, 195, 232, 278, 304, 344, 358, 392, 415, 422, 438, 449, 488, 550, 616, 625, 655, 691, 708, 729, 746, 763, 777, 802, 828, 848, 914, 917, 922, 983, 984, 991, 1001, 1004, 1006, 1017, 1040, 1057, 1100, 1103, 1133, 1157, 1170, 1172, 1178, 1197, 1233, 1289, 1315, 1343, 1357, 1358, 1409, 1434, 1446, 1464, 1476, 1480, 1491, 1507, 1528, 1538, 1607, 1625, 1634, 1649, 1706, 3043, 3057, 3120, 3156, 3162, 3171, 3183, 3188, 3190, 3197, 3203, 3205, 3212, 3225
Zero-point energy: 662.8 kJ/mol
Entropy at 298.15 K (vibrations below 60 cm^-1 counted as 60): 555.7 J/(mol K)
Rotational constants (GHz): 0.470, 0.390, 0.262

O[C@@H](c1ccc2c(F)cccc2n1)[C@@H]1N[C@@H](OC(F)F)NC[C@H]1F, C15H15F4N3O2:

39
C15H15F4N3O2
O 0.766 -1.463 1.837
C -0.295 -0.665 1.371
C 0.123 0.785 1.278
C -0.826 1.790 0.968
C -0.407 3.085 0.876
C 0.960 3.376 1.100
C 1.502 4.674 1.025
F 0.666 5.678 0.715
C 2.821 4.937 1.253
C 3.677 3.863 1.579
C 3.202 2.579 1.666
C 1.836 2.314 1.425
N 1.388 1.028 1.509
C -0.797 -1.226 0.038
N -1.226 -2.597 0.303
C -1.602 -3.340 -0.865
O -2.851 -2.780 -1.263
C -3.464 -3.428 -2.288
F -4.528 -2.692 -2.628
F -3.922 -4.638 -1.872
N -0.699 -3.289 -1.999
C -0.253 -1.931 -2.297
C 0.248 -1.193 -1.067
F 0.498 0.125 -1.442
H 1.522 -0.858 1.915
H -1.132 -0.744 2.073
H -1.861 1.523 0.808
H -1.092 3.886 0.639
H 3.187 5.950 1.182
H 4.723 4.065 1.761
H 3.849 1.750 1.912
H -1.666 -0.652 -0.294
H -0.494 -3.084 0.805
H -1.732 -4.384 -0.582
H -2.823 -3.591 -3.150
H 0.088 -3.900 -1.823
H -1.092 -1.368 -2.709
H 0.525 -1.969 -3.056
H 1.187 -1.615 -0.701

Harmonic vibrations (cm^-1): 22, 24, 35, 43, 58, 82, 110, 120, 156, 163, 184, 204, 223, 251, 260, 274, 291, 347, 379, 410, 424, 455, 465, 474, 488, 496, 511, 534, 546, 555, 572, 583, 598, 608, 653, 669, 698, 727, 733, 755, 784, 792, 828, 840, 854, 864, 889, 906, 947, 985, 990, 999, 1008, 1037, 1056, 1068, 1084, 1085, 1093, 1114, 1152, 1158, 1166, 1168, 1173, 1177, 1193, 1206, 1225, 1229, 1243, 1276, 1294, 1312, 1325, 1333, 1339, 1354, 1366, 1398, 1398, 1413, 1415, 1422, 1426, 1430, 1440, 1469, 1475, 1502, 1513, 1515, 1552, 1619, 1653, 1679, 3022, 3053, 3057, 3069, 3088, 3120, 3143, 3195, 3198, 3214, 3216, 3222, 3531, 3544, 3629
Zero-point energy: 787.8 kJ/mol
Entropy at 298.15 K (vibrations below 60 cm^-1 counted as 60): 610.8 J/(mol K)
Rotational constants (GHz): 0.611, 0.099, 0.094

O[C@@H](c1ccc2c(F)cccc2n1)[C@@H]1N[C@H](OC(F)F)NC[C@@H]1F, C15H15F4N3O2:

39
C15H15F4N3O2
O 2.815 0.244 0.641
C 1.617 0.743 0.104
C 1.113 -0.169 -0.999
C 0.132 0.251 -1.931
C -0.280 -0.625 -2.895
C 0.285 -1.921 -2.929
C -0.064 -2.902 -3.879
F -0.988 -2.576 -4.796
C 0.496 -4.146 -3.895
C 1.467 -4.463 -2.920
C 1.846 -3.546 -1.973
C 1.261 -2.259 -1.963
N 1.656 -1.364 -1.014
C 0.580 0.872 1.229
N -0.615 1.564 0.752
C -1.578 1.683 1.820
O -2.654 2.419 1.279
C -3.781 2.401 2.046
F -4.626 3.286 1.509
F -4.372 1.181 1.979
N -1.115 2.348 3.023
C 0.095 1.701 3.528
C 1.162 1.553 2.459
F 1.566 2.841 2.082
H 2.888 -0.659 0.294
H 1.803 1.739 -0.310
H -0.283 1.244 -1.863
H -1.024 -0.346 -3.627
H 0.193 -4.861 -4.644
H 1.914 -5.446 -2.928
H 2.589 -3.777 -1.225
H 0.290 -0.142 1.526
H -0.358 2.505 0.463
H -1.893 0.672 2.096
H -3.600 2.633 3.092
H -0.895 3.308 2.778
H -0.165 0.709 3.904
H 0.482 2.281 4.364
H 2.042 1.027 2.820

Harmonic vibrations (cm^-1): 11, 26, 37, 42, 63, 89, 104, 124, 152, 156, 172, 185, 237, 258, 262, 268, 291, 306, 380, 395, 419, 441, 455, 477, 491, 526, 528, 531, 552, 568, 580, 590, 598, 616, 632, 684, 722, 732, 761, 766, 798, 828, 836, 843, 867, 884, 906, 906, 948, 980, 983, 990, 996, 1044, 1050, 1082, 1087, 1094, 1118, 1130, 1140, 1147, 1162, 1168, 1171, 1178, 1195, 1208, 1228, 1229, 1264, 1274, 1276, 1303, 1322, 1341, 1343, 1371, 1386, 1390, 1392, 1396, 1402, 1415, 1421, 1428, 1442, 1472, 1477, 1488, 1510, 1511, 1551, 1616, 1649, 1679, 3020, 3036, 3045, 3050, 3118, 3124, 3141, 3198, 3209, 3214, 3222, 3231, 3472, 3489, 3642
Zero-point energy: 788.1 kJ/mol
Entropy at 298.15 K (vibrations below 60 cm^-1 counted as 60): 612.5 J/(mol K)
Rotational constants (GHz): 0.351, 0.120, 0.097